Weakest bonds, computed (gas phase, 298.15 K, machine-learned potential, ±0.02 eV):

molecule: weakest bond | bond dissociation enthalpy (eV)
O=[N+]([O-])OC1CCCC1O: N-O | 1.773
CC(=O)OOC(=O)CC1CCC1: O-O | 1.532
COOCC(=O)O: O-O | 1.731
CCC(N[N+](=O)[O-])C(=O)O: N-N | 2.180
NCC1CCCC1C(=O)OO: O-O | 2.005
COC1CCN([N+](=O)[O-])C1: N-N | 2.088